Geometry (calculated, gas phase, Å, at the energy minimum)

22
C6H13NSSi
H -0.4181 -1.8594 -0.9019
C -1.2627 1.3674 0.1296
C 0.3496 -1.3611 -1.4946
H 3.2318 0.1370 -1.8255
H -1.2943 -0.6620 0.9793
H -1.8910 2.2664 0.1060
N -0.1494 1.3864 -0.4826
H 2.0433 1.1491 -2.6531
H 2.5815 -0.9999 0.9524
C 2.4233 0.8538 -1.6746
Si 1.0604 0.1378 -0.6337
C 1.7398 -0.3116 1.0485
H 1.1355 -2.0891 -1.7036
S -3.9095 -0.7617 2.4357
H 0.9929 -0.7843 1.6870
H -0.0992 -1.0743 -2.4466
H 2.0979 0.5818 1.5620
C -1.8466 0.2661 0.8960
H 2.8403 1.7427 -1.2002
C -3.0441 0.4086 1.4838
H -3.5827 1.3445 1.3883
H -2.9989 -1.7383 2.3479

Structure: C[Si](C)(C)/N=C\C=C\S

27
C7H15NO2SSi
H 2.0488 -2.6688 2.2003
C 2.4430 -0.1210 -0.8698
H -3.7243 0.6380 -3.4116
C -2.9073 0.8971 0.1786
N 0.3456 -0.2938 1.2759
H 1.7466 -2.9996 0.4941
H 3.3840 -2.6432 1.0443
H -3.8902 0.9774 0.6248
O -3.7588 2.6734 -1.4602
H 2.2168 0.9259 -1.0778
H 2.7468 0.2376 3.1118
H -4.6393 0.0637 -1.9912
H 4.0896 0.2747 1.9651
H 3.5057 -0.2738 -1.0656
C -3.6495 0.2572 -2.3951
Si 2.0375 -0.5779 0.8936
H -0.2238 0.5067 -0.5709
C 3.0209 0.4618 2.0810
H 2.8461 1.5243 1.9087
C -0.4800 0.2069 0.4453
C -1.8762 0.3965 0.8723
H -3.0243 -0.6304 -2.3621
C 2.3317 -2.3915 1.1849
S -2.8808 1.5422 -1.4585
H 1.8861 -0.7308 -1.5830
H -2.0629 0.0715 1.8897
O -1.5320 1.6759 -1.9245

Structure: C[Si](C)(C)/N=C/C=C\S(C)(=O)=O

27
C7H15NO2SSi
H 3.5699 -1.0353 0.7147
H 0.3643 -3.6751 -0.1377
H 2.9098 0.4684 0.0898
O -2.8506 4.1253 0.6940
H 2.2435 -0.2538 1.5629
C 2.6441 -0.4735 0.5724
H -3.3321 0.6531 0.6960
N -0.0482 -0.7673 -0.9161
C -0.2202 1.3671 0.2490
H 0.4784 -2.7912 1.3846
H 1.6721 -2.5210 -2.7052
C -3.5722 1.6560 1.0381
H -1.6512 0.4688 -1.1319
H -4.6032 1.9053 0.7962
H -3.3936 1.7665 2.1037
S -2.5809 2.8248 0.1591
H 3.2470 -2.4186 -1.9082
C -0.9295 2.4289 0.6536
H -0.5271 3.1561 1.3455
H 1.9005 -3.6037 0.7327
H 2.5332 -0.9837 -2.6432
O -2.7405 2.5675 -1.2413
C 2.3077 -1.8919 -2.0830
Si 1.4705 -1.4948 -0.4719
C -0.6830 0.3003 -0.6600
H 0.7822 1.2570 0.6426
C 1.0090 -3.0352 0.4636

Structure: C[Si](C)(C)/N=C\C=C/S(C)(=O)=O

27
C7H15NO2SSi
H -1.4364 -2.8083 -1.0065
H 2.3630 0.5703 3.8233
H -1.0787 -1.0105 -3.9128
C -0.2379 1.5743 2.1766
H -0.6138 1.0370 3.0484
H -2.0302 -2.5309 -3.7956
C -0.5961 -0.9672 -0.3228
H 2.8803 2.0843 3.0752
N 1.1613 -0.9124 1.3810
H 2.8265 1.0756 -0.3873
O -2.4693 0.4428 -1.9983
H 3.6046 0.5527 2.5746
H -0.0821 2.6137 2.4706
Si 1.3636 0.8219 1.5871
H 1.1756 1.5489 -0.7949
H 2.1994 2.6348 0.1402
H -2.7941 -1.0443 -4.4171
O -3.8572 -1.6194 -1.8698
H -1.0153 1.5594 1.4122
C -2.0556 -1.4469 -3.7271
C 0.3704 -1.5504 0.6236
C 1.9374 1.5869 -0.0158
C 2.6748 1.0299 2.8850
C -1.4120 -1.7268 -1.0571
S -2.5997 -0.9793 -2.1147
H -0.6551 0.1098 -0.4212
H 0.3769 -2.6458 0.6431

Structure: C[Si](C)(C)/N=C\C=C\S(C)(=O)=O

33
C12H16N2O2Si
Si -1.8006 0.7352 2.9013
H 0.0572 1.9906 1.7957
H 1.4902 -3.1827 -2.4364
H -4.1284 0.2128 3.5288
C 1.6289 -2.1303 -2.6431
H 2.1351 1.6224 -3.3961
C -3.6485 0.9514 2.8874
C -0.2103 -0.8892 0.3580
H -0.9333 -2.5976 1.4512
N -1.5241 -0.9150 2.4326
C 2.3314 -1.7444 -3.7755
C 1.9824 0.5798 -3.1674
O 3.3657 1.2319 -5.4005
H 0.2716 -2.7311 -0.4910
C 1.0948 -1.1837 -1.7625
C 1.2834 0.1767 -2.0431
H 2.7463 -2.4650 -4.4618
H -1.5611 0.1481 5.2845
N 3.2347 0.0314 -5.2118
H -3.9264 1.9453 3.2416
C -1.1099 0.8861 4.6220
H 0.8807 0.9288 -1.3804
H -0.0309 0.7267 4.6266
H -1.2750 3.0475 2.2441
O 3.6739 -0.8429 -5.9442
C -1.0309 2.0673 1.8285
H -1.3031 1.8787 5.0319
H -4.0485 0.8316 1.8798
C 0.3591 -1.6533 -0.5890
H -0.1595 0.1898 0.3218
C 2.4953 -0.3912 -4.0173
C -0.9290 -1.5009 1.4782
H -1.4113 2.0452 0.8059

Structure: C[Si](C)(C)/N=C\C=C\c1ccc([N+](=O)[O-])cc1